Geometry, computed (isolated molecules, Å, at the energy minimum)

**C1CC[C@]23CNC[C@H]2CCC[C@H]3C1, C12H21N**

Rotational constants (GHz): 1.148, 0.824, 0.581

34
C1CC[C@]23CNC[C@H]2CCC[C@H]3C1 C12H21N
H 0.434 -2.311 -2.895
C 1.893 2.009 0.915
H 1.844 -0.476 -0.022
C -0.745 -1.464 0.274
H 0.845 -0.295 2.158
H -1.431 0.786 -1.305
H -2.170 -1.299 1.907
C -1.427 0.747 -0.214
C 0.685 1.825 1.827
C 1.579 1.572 -0.512
C 0.117 0.409 1.742
H 2.227 3.048 0.936
H -0.779 0.339 2.362
H 0.955 2.048 2.861
H 1.299 -2.482 -1.376
H -1.580 -1.525 -1.705
C -0.199 -0.023 0.301
N -2.607 -0.001 0.260
H -0.142 -2.114 0.913
H 0.821 2.229 -0.949
H -0.086 2.549 1.549
H 0.233 0.138 -2.523
H -3.111 0.530 0.952
H 2.722 1.402 1.291
C 1.082 0.130 -0.533
H -1.095 -3.088 -1.086
C 0.525 -1.900 -1.888
H 2.471 1.661 -1.137
H -1.459 1.776 0.141
H 1.917 -0.342 -2.450
C -0.795 -2.040 -1.144
C -2.163 -1.294 0.814
C 0.956 -0.440 -1.940
H -2.815 -2.101 0.475

**C1CC[C@]23CNC[C@@H]2CCC[C@H]3C1, C12H21N**

Rotational constants (GHz): 1.048, 0.865, 0.602

34
C1CC[C@]23CNC[C@@H]2CCC[C@H]3C1 C12H21N
C -0.240 -0.592 -1.543
C 2.043 1.303 1.241
H 1.714 -0.375 2.577
C -0.002 -2.820 -0.253
H -1.954 0.549 1.203
H 1.482 -0.875 0.143
C 1.132 0.219 1.871
H 3.050 0.897 1.135
C -0.340 0.114 -0.181
C -1.827 0.298 0.143
H -0.993 -1.948 1.483
H 1.811 2.853 -0.277
H -0.490 -3.788 -0.125
C 1.539 1.806 -0.142
C 0.593 -0.665 0.756
H -0.483 -2.584 -2.340
C 0.040 1.603 -0.142
H 0.793 -0.544 -1.902
C -0.676 -2.060 -1.402
H 0.624 -2.561 1.801
H -2.908 1.997 -0.349
H 1.037 -3.026 -0.524
H 0.320 0.672 2.444
H 2.118 2.151 1.923
H -0.871 -0.111 -2.290
H 2.007 1.249 -0.956
H -2.447 -0.569 -0.074
H -1.757 -2.090 -1.259
H -0.287 1.946 0.847
C 0.013 -2.035 1.064
C -0.982 2.210 -1.080
H -1.147 3.272 -0.896
N -2.199 1.414 -0.766
H -0.711 2.090 -2.131

**C1CC[C@]23CNC[C@@H]2CCC[C@@H]3C1, C12H21N**

Rotational constants (GHz): 1.083, 0.862, 0.606

34
C1CC[C@]23CNC[C@@H]2CCC[C@@H]3C1 C12H21N
H 0.769 -2.050 0.603
H -0.834 0.041 -2.123
H -0.565 -1.342 2.542
H -0.442 -2.165 -2.899
H 1.671 -0.546 0.633
C 1.094 1.729 -1.626
C -1.625 -1.216 -0.095
H 0.747 -2.497 -1.642
H -2.458 -0.640 -0.519
H 2.118 -0.178 -1.451
H -0.170 0.787 3.684
N -1.247 -2.376 -0.929
H 0.496 2.992 0.020
C -0.177 -1.955 -1.862
H 1.094 1.212 2.553
C -0.364 -0.350 -0.103
C 0.143 0.684 2.644
H -1.870 0.866 1.926
H -0.995 2.387 1.944
C 0.688 1.932 -0.165
H -1.920 -1.554 0.898
C 0.689 -0.985 0.822
C -0.896 1.321 1.724
H 2.012 2.281 -1.831
C 0.345 -0.788 2.299
H 0.320 2.152 -2.274
H 1.461 0.138 -3.047
H 1.531 1.660 0.473
C -0.015 -0.468 -1.596
C -0.557 1.129 0.245
H -1.398 1.499 -0.353
H -2.044 -2.735 -1.431
C 1.262 0.249 -1.980
H 1.138 -1.214 2.917

**CC(=O)CCC(=O)/N=C\CC#N, C8H10N2O2**

Rotational constants (GHz): 1.420, 0.566, 0.452

22
CC(=O)CCC(=O)/N=C\CC#N C8H10N2O2
C -1.200 1.060 -0.917
C 1.749 -1.386 1.656
H -0.253 -0.580 1.672
H 1.440 1.305 -0.147
H -2.739 0.316 -2.164
H -0.130 0.372 -2.617
H -0.152 -2.322 1.873
H 0.159 2.050 -2.206
C 0.259 -1.228 3.602
C 0.042 1.051 -1.781
C 0.318 -1.377 2.151
C 1.170 -0.772 -0.507
O 0.413 -1.591 -0.975
C 1.276 0.650 -1.002
H -3.301 1.439 -0.909
N 2.116 -1.103 0.477
N 0.246 -1.113 4.752
H 2.516 -1.676 2.369
H 2.169 0.710 -1.626
O -1.134 0.919 0.287
H -2.452 2.037 -2.363
C -2.512 1.237 -1.626